**Calculated isomers (isolated molecules, 298.15 K)**

C6H6N2O2S (±2 kJ/mol)

{"isomer": "O=C(O)Cc1ccnc(S)n1", "delta_h_relative_to_the_lowest_isomer_listed_kj_per_mol": 0.0}
{"isomer": "CSc1ccnc(C(=O)O)n1", "delta_h_relative_to_the_lowest_isomer_listed_kj_per_mol": 14.8}
{"isomer": "CC(=O)Oc1ccnc(S)n1", "delta_h_relative_to_the_lowest_isomer_listed_kj_per_mol": 30.6}
{"isomer": "COC(=O)c1ccnc(S)n1", "delta_h_relative_to_the_lowest_isomer_listed_kj_per_mol": 59.2}
{"isomer": "CS(=O)(=O)c1ccc(C#N)[nH]1", "delta_h_relative_to_the_lowest_isomer_listed_kj_per_mol": 135.2}
{"isomer": "C[S@@](=O)c1ccnc(C=O)n1", "delta_h_relative_to_the_lowest_isomer_listed_kj_per_mol": 188.1}

C14H12ClF (±3 kJ/mol)

{"isomer": "FCCc1cccc(-c2ccc(Cl)cc2)c1", "delta_h_relative_to_the_lowest_isomer_listed_kj_per_mol": 0.0}
{"isomer": "Fc1ccc([C@@H](Cl)Cc2ccccc2)cc1", "delta_h_relative_to_the_lowest_isomer_listed_kj_per_mol": 1.6}
{"isomer": "Fc1ccc(C[C@@H](Cl)c2ccccc2)cc1", "delta_h_relative_to_the_lowest_isomer_listed_kj_per_mol": 1.7}
{"isomer": "F[C@@H](Cc1ccccc1)c1ccc(Cl)cc1", "delta_h_relative_to_the_lowest_isomer_listed_kj_per_mol": 2.1}
{"isomer": "Fc1ccc(CCc2ccc(Cl)cc2)cc1", "delta_h_relative_to_the_lowest_isomer_listed_kj_per_mol": 3.9}
{"isomer": "Fc1ccc(Cc2cccc(CCl)c2)cc1", "delta_h_relative_to_the_lowest_isomer_listed_kj_per_mol": 7.8}
{"isomer": "Fc1ccc([C@@H](CCl)c2ccccc2)cc1", "delta_h_relative_to_the_lowest_isomer_listed_kj_per_mol": 12.4}
{"isomer": "FC[C@@H](c1ccccc1)c1ccc(Cl)cc1", "delta_h_relative_to_the_lowest_isomer_listed_kj_per_mol": 18.3}

C8H8ClNO3 (±2 kJ/mol)

{"isomer": "COC(=O)c1c(O)cc(N)cc1Cl", "delta_h_relative_to_the_lowest_isomer_listed_kj_per_mol": 0.0}
{"isomer": "O=[N+]([O-])c1ccc(CCO)c(Cl)c1", "delta_h_relative_to_the_lowest_isomer_listed_kj_per_mol": 314.2}

C10H14O3 (±1 kJ/mol)

{"isomer": "C=C[C@@H](C[C@H](C=C)C(=O)O)C(C)=O", "delta_h_relative_to_the_lowest_isomer_listed_kj_per_mol": 0.0}
{"isomer": "C=C[C@H](C[C@H](C=C)C(=O)O)C(C)=O", "delta_h_relative_to_the_lowest_isomer_listed_kj_per_mol": 2.4}

C14H22N4O2S2 (±1.3 kJ/mol)

{"isomer": "C=CNc1ccc(NN)c(S(=O)(=O)[C@@H]2CC[C@@H](N)CCS2)c1", "delta_h_relative_to_the_lowest_isomer_listed_kj_per_mol": 0.0}
{"isomer": "C=CNc1ccc(NN)c(S(=O)(=O)[C@@H]2CC[C@H](N)CCS2)c1", "delta_h_relative_to_the_lowest_isomer_listed_kj_per_mol": 4.3}

C8H12N6O (±1 kJ/mol)

{"isomer": "C1C[C@@H]2C[C@@H](/N=N/c3nnno3)[C@@H]2CN1", "delta_h_relative_to_the_lowest_isomer_listed_kj_per_mol": 0.0}
{"isomer": "C1C[C@@H]2C[C@@H](/N=N/c3nnno3)[C@H]2CN1", "delta_h_relative_to_the_lowest_isomer_listed_kj_per_mol": 30.1}

C17H22N2O4 (±4 kJ/mol)

{"isomer": "COC(=O)CCO[C@@]1(C#N)CCCC[C@H]1Oc1cccc(C)n1", "delta_h_relative_to_the_lowest_isomer_listed_kj_per_mol": 0.0}
{"isomer": "CNc1c([C@@H](CO)CCCc2cnoc2)ccc(C(C)=O)c1O", "delta_h_relative_to_the_lowest_isomer_listed_kj_per_mol": 128.7}
{"isomer": "O=C(C[C@@H]1CC[C@H]([N+](=O)[O-])OC1)[C@@H]1CCCc2ccccc2N1", "delta_h_relative_to_the_lowest_isomer_listed_kj_per_mol": 243.0}

C9H13N6O3PS (±4 kJ/mol)

{"isomer": "CP(C)n1c(C(=O)Nc2ncn[nH]2)ccc1S(N)(=O)=O", "delta_h_relative_to_the_lowest_isomer_listed_kj_per_mol": 0.0}
{"isomer": "CC(=O)n1ncc(NS(=O)(=O)c2ncc(P(C)C)[nH]2)n1", "delta_h_relative_to_the_lowest_isomer_listed_kj_per_mol": 133.1}